**Geometry (calculated, gas phase, Å, at the energy minimum)**

CC(=O)[C@H]1CCC[C@H]1[C@@H](N)CN, C9H18N2O

30
CC(=O)[C@H]1CCC[C@H]1[C@@H](N)CN C9H18N2O
C 0.8007 -2.6228 0.4202
C -0.2469 -1.6180 0.8177
O -0.6535 -1.5407 1.9597
C -0.8767 -0.7928 -0.2962
C -2.4071 -0.7813 -0.1344
C -2.7226 0.3827 0.8328
C -1.4227 1.2002 0.9459
C -0.5551 0.7167 -0.2190
C 0.9076 1.1343 -0.1580
N 1.6191 0.4382 0.9052
C 1.6293 0.8483 -1.4668
N 2.9965 1.3650 -1.4025
H 1.5507 -2.1590 -0.2155
H 0.3179 -3.4224 -0.1469
H 1.2675 -3.0397 1.3073
H -0.5748 -1.2116 -1.2576
H -2.8568 -0.5964 -1.1105
H -2.7860 -1.7345 0.2296
H -3.5386 0.9907 0.4435
H -3.0244 0.0063 1.8064
H -1.5912 2.2757 0.8968
H -0.9350 0.9768 1.8939
H -0.9699 1.1534 -1.1358
H 0.9171 2.2288 -0.0219
H 1.2785 0.7063 1.8182
H 2.5996 0.6847 0.8484
H 1.6877 -0.2316 -1.6082
H 1.0434 1.2639 -2.2944
H 3.5524 1.0060 -2.1656
H 2.9932 2.3727 -1.4925

Rotational constants (GHz): 1.331, 0.714, 0.581

CC(=O)[C@H]1CCC[C@@H]1[C@H](N)CN, C9H18N2O

30
CC(=O)[C@H]1CCC[C@@H]1[C@H](N)CN C9H18N2O
C 0.1998 1.4145 3.0973
C -0.5607 1.0819 1.8434
O -1.4279 1.8095 1.4058
C -0.2055 -0.2313 1.1788
C -1.1299 -1.3760 1.6910
C -1.8476 -1.9003 0.4407
C -0.8697 -1.6059 -0.6925
C -0.3763 -0.2016 -0.3465
C 0.8890 0.2634 -1.0465
N 1.3140 1.5355 -0.4643
C 0.7172 0.3306 -2.5610
N 1.9735 0.7528 -3.1826
H -0.2441 2.2683 3.5994
H 1.2282 1.6421 2.8133
H 0.2279 0.5519 3.7641
H 0.8333 -0.4596 1.4230
H -0.5252 -2.1641 2.1388
H -1.8317 -1.0335 2.4512
H -2.7652 -1.3335 0.2753
H -2.1160 -2.9524 0.5233
H -0.0331 -2.3120 -0.6630
H -1.3301 -1.6727 -1.6772
H -1.1798 0.5095 -0.5700
H 1.6815 -0.4666 -0.8329
H 0.5450 2.1960 -0.5169
H 2.0562 1.9148 -1.0412
H -0.0426 1.0817 -2.7885
H 0.3531 -0.6321 -2.9356
H 2.6384 -0.0099 -3.1752
H 1.8280 0.9989 -4.1515

Rotational constants (GHz): 1.250, 0.671, 0.495